Bond lengths and angles of O=[N+]([O-])C/C(O)=C\c1ccco1 (computed, isolated molecules, atoms numbered as in the SMILES, hydrogens last):

bond,length (Å)
O1=N2,1.213
N2-O3,1.231
N2-C4,1.504
C4-C5,1.497
C5-O6,1.361
C5=C7,1.343
C7-C8,1.441
C8:C9,1.364
C9:C10,1.429
C10:C11,1.353
C11:O12,1.363
O12:C8,1.366
C4-H13,1.089
C4-H14,1.079
O6-H15,0.967
C7-H16,1.082
C9-H17,1.075
C10-H18,1.075
C11-H19,1.074

angle,value (degrees)
O1-N2-O3,125.0
O1-N2-C4,118.4
O3-N2-C4,116.6
N2-C4-C5,110.5
C4-C5-O6,116.0
C4-C5-C7,125.4
O6-C5-C7,118.4
C5-C7-C8,130.2
C7-C8-C9,129.4
C7-C8-O12,121.0
C9-C8-O12,109.6
C8-C9-C10,106.7
C9-C10-C11,106.1
C10-C11-O12,110.6